Distorted molecules, computed positions (Å) and forces (eV/Å, ±0.009). Atoms in the order of the SMILES, hydrogens last

# C=CC/C(O)=C\C1CCC1

Energy above the relaxed shape: 0.317 eV

C1: at (-0.540, 2.304, -3.474); force (-0.006, -0.017, -0.015)
C2: at (-0.322, 1.248, -2.689); force (-0.011, -0.004, 0.000)
C3: at (0.182, 1.344, -1.279); force (0.025, 0.004, 0.008)
C4: at (-0.888, 0.954, -0.297); force (-0.026, -0.036, 0.051)
O5: at (-2.056, 1.664, -0.427); force (0.001, -0.009, 0.019)
C6: at (-0.799, 0.044, 0.678); force (-0.015, 0.096, -0.105)
C7: at (0.383, -0.779, 1.034); force (-0.469, 0.557, -0.395)
C8: at (0.870, -0.786, 2.508); force (0.135, 1.014, -0.431)
C9: at (1.213, -2.221, 2.265); force (-0.946, -3.336, 4.268)
C10: at (0.209, -2.316, 1.162); force (-0.190, 0.302, -1.086)
H11: at (-0.315, 3.306, -3.133); force (0.000, 0.017, 0.002)
H12: at (-0.929, 2.193, -4.476); force (0.004, 0.001, 0.008)
H13: at (-0.557, 0.252, -3.051); force (0.006, 0.006, -0.002)
H14: at (1.053, 0.706, -1.146); force (-0.003, -0.003, -0.006)
H15: at (0.487, 2.374, -1.077); force (-0.002, 0.000, -0.001)
H16: at (-2.082, 2.042, -1.311); force (-0.006, 0.019, -0.026)
H17: at (-1.687, -0.095, 1.287); force (0.003, -0.003, 0.003)
H18: at (1.234, -0.572, 0.385); force (0.003, -0.009, 0.003)
H19: at (1.671, -0.103, 2.781); force (-0.035, 0.072, -0.017)
H20: at (0.026, -0.636, 3.182); force (0.034, -0.184, 0.021)
H21: at (2.220, -2.435, 2.014); force (0.929, 0.140, -0.613)
H22: at (0.996, -2.944, 3.192); force (0.512, 1.368, -1.800)
H23: at (-0.802, -2.552, 1.496); force (0.108, -0.027, 0.156)
H24: at (0.451, -2.927, 0.295); force (-0.053, 0.033, -0.041)

# CC(=O)OCc1cccs1

Energy above the relaxed shape: 1.306 eV

C1: at (-1.869, 1.904, 1.657); force (-5.855, 0.638, -0.581)
C2: at (-1.738, 0.772, 0.741); force (2.398, -2.086, -0.413)
O3: at (-1.915, -0.422, 1.007); force (-0.255, 2.348, -0.932)
O4: at (-1.065, 1.233, -0.379); force (-1.346, -2.020, -0.367)
C5: at (-0.778, 0.103, -1.379); force (3.909, 5.448, 0.392)
C6: at (0.579, -0.398, -1.009); force (-1.331, -2.230, 0.662)
C7: at (0.827, -1.529, -0.250); force (-0.419, -0.961, 0.905)
C8: at (2.256, -1.801, -0.149); force (-2.835, -3.318, 3.150)
C9: at (3.019, -0.959, -0.773); force (-0.003, 2.952, -2.218)
S10: at (1.991, 0.255, -1.578); force (2.346, 0.435, -0.451)
H11: at (-2.423, 2.756, 1.075); force (1.096, -1.386, 1.251)
H12: at (-2.499, 1.589, 2.525); force (0.414, 0.351, -0.772)
H13: at (-1.000, 2.246, 2.022); force (3.285, 1.125, 0.887)
H14: at (-1.474, -0.587, -1.266); force (-3.170, -3.041, 0.215)
H15: at (-0.763, 0.677, -2.337); force (-0.246, -0.857, 0.699)
H16: at (0.035, -2.177, 0.295); force (1.406, 1.411, -1.211)
H17: at (2.608, -2.630, 0.533); force (-0.258, 0.996, -1.104)
H18: at (4.068, -0.929, -0.856); force (0.867, 0.196, -0.112)